# Conformers, computed (gas phase, atoms numbered as in the SMILES, hydrogens last, from a machine-learned potential, ±0.1 kcal/mol)

## CCC[SiH2]c1ccc(C(F)(F)F)cc1

{"conformer": "1", "shape": "C1-C2-C3-Si4 -180°; C2-C3-Si4-C5 -61°; C3-Si4-C5-C6 98°; C7-C8-C9-F10 88°", "delta_e_kcal_per_mol": 0.00}
{"conformer": "2", "shape": "C1-C2-C3-Si4 180°; C2-C3-Si4-C5 -179°; C3-Si4-C5-C6 -80°; C7-C8-C9-F10 -79°", "delta_e_kcal_per_mol": 0.35}
{"conformer": "3", "shape": "C1-C2-C3-Si4 62°; C2-C3-Si4-C5 48°; C3-Si4-C5-C6 -111°; C7-C8-C9-F10 168°", "delta_e_kcal_per_mol": 0.43}
{"conformer": "4", "shape": "C1-C2-C3-Si4 -66°; C2-C3-Si4-C5 -52°; C3-Si4-C5-C6 96°; C7-C8-C9-F10 -29°", "delta_e_kcal_per_mol": 0.46}
{"conformer": "5", "shape": "C1-C2-C3-Si4 -63°; C2-C3-Si4-C5 -172°; C3-Si4-C5-C6 -99°; C7-C8-C9-F10 -39°", "delta_e_kcal_per_mol": 0.96}

## CCO[C@@]1(Oc2cccc3ccccc23)CCCN1

{"conformer": "1", "shape": "C1-C2-O3-C4 -179°; C2-O3-C4-O5 61°; O3-C4-O5-C6 60°; C4-O5-C6-C7 -7°", "delta_e_kcal_per_mol": 0.00}
{"conformer": "2", "shape": "C1-C2-O3-C4 -179°; C2-O3-C4-O5 -51°; O3-C4-O5-C6 -70°; C4-O5-C6-C7 28°", "delta_e_kcal_per_mol": 0.76}
{"conformer": "3", "shape": "C1-C2-O3-C4 180°; C2-O3-C4-O5 57°; O3-C4-O5-C6 68°; C4-O5-C6-C7 -24°", "delta_e_kcal_per_mol": 1.67}
{"conformer": "4", "shape": "C1-C2-O3-C4 -115°; C2-O3-C4-O5 62°; O3-C4-O5-C6 67°; C4-O5-C6-C7 -15°", "delta_e_kcal_per_mol": 1.70}
{"conformer": "5", "shape": "C1-C2-O3-C4 169°; C2-O3-C4-O5 170°; O3-C4-O5-C6 67°; C4-O5-C6-C7 -13°", "delta_e_kcal_per_mol": 2.06}

## CC(C)(C)CCCC[N+](=O)[O-]

{"conformer": "1", "shape": "C1-C2-C5-C6 -60°; C2-C5-C6-C7 -179°; C5-C6-C7-C8 179°; C6-C7-C8-N9 61°; C7-C8-N9-O10 60°", "delta_e_kcal_per_mol": 0.00}
{"conformer": "2", "shape": "C1-C2-C5-C6 60°; C2-C5-C6-C7 178°; C5-C6-C7-C8 61°; C6-C7-C8-N9 56°; C7-C8-N9-O10 -111°", "delta_e_kcal_per_mol": 0.12}
{"conformer": "3", "shape": "C1-C2-C5-C6 -180°; C2-C5-C6-C7 180°; C5-C6-C7-C8 179°; C6-C7-C8-N9 180°; C7-C8-N9-O10 89°", "delta_e_kcal_per_mol": 0.56}
{"conformer": "4", "shape": "C1-C2-C5-C6 -60°; C2-C5-C6-C7 -175°; C5-C6-C7-C8 -64°; C6-C7-C8-N9 -175°; C7-C8-N9-O10 89°", "delta_e_kcal_per_mol": 1.13}